Bond lengths and angles, calculated (gas phase, atoms numbered as in the SMILES, hydrogens last)

CC(=O)N[C@@H]1N[C@@H]2O[C@@H](C(N)=O)[C@@H](N(C)C)C[C@@H]2[C@H]1OCC(C)C:

| bond | length (Å) |
| --- | --- |
| C1-C2 | 1.510 |
| C2=O3 | 1.220 |
| C2-N4 | 1.361 |
| N4-C5 | 1.455 |
| C5-N6 | 1.454 |
| N6-C7 | 1.421 |
| C7-O8 | 1.454 |
| O8-C9 | 1.410 |
| C9-C10 | 1.544 |
| C10-N11 | 1.352 |
| C10=O12 | 1.216 |
| C9-C13 | 1.544 |
| C13-N14 | 1.470 |
| N14-C15 | 1.460 |
| N14-C16 | 1.459 |
| C13-C17 | 1.525 |
| C17-C18 | 1.525 |
| C18-C19 | 1.537 |
| C19-O20 | 1.409 |
| O20-C21 | 1.421 |
| C21-C22 | 1.521 |
| C22-C23 | 1.521 |
| C22-C24 | 1.524 |
| C19-C5 | 1.553 |
| C18-C7 | 1.517 |

| angle | value (degrees) |
| --- | --- |
| C1-C2-O3 | 121.7 |
| C1-C2-N4 | 115.2 |
| O3-C2-N4 | 123.1 |
| C2-N4-C5 | 122.8 |
| N4-C5-N6 | 112.5 |
| N4-C5-C19 | 112.0 |
| N6-C5-C19 | 103.0 |
| C5-N6-C7 | 108.1 |
| N6-C7-O8 | 109.6 |
| N6-C7-C18 | 102.2 |
| O8-C7-C18 | 109.5 |
| C7-O8-C9 | 114.0 |
| O8-C9-C10 | 111.4 |
| O8-C9-C13 | 108.4 |

CC(=O)N[C@@H]1N[C@@H]2O[C@@H](C(N)=O)[C@H](N(C)C)C[C@H]2[C@@H]1OCC(C)C:

| bond | length (Å) |
| --- | --- |
| C1-C2 | 1.508 |
| C2=O3 | 1.222 |
| C2-N4 | 1.355 |
| N4-C5 | 1.445 |
| C5-N6 | 1.464 |
| N6-C7 | 1.438 |
| C7-O8 | 1.418 |
| O8-C9 | 1.430 |
| C9-C10 | 1.537 |
| C10-N11 | 1.355 |
| C10=O12 | 1.216 |
| C9-C13 | 1.555 |
| C13-N14 | 1.464 |
| N14-C15 | 1.451 |
| N14-C16 | 1.451 |
| C13-C17 | 1.543 |
| C17-C18 | 1.513 |
| C18-C19 | 1.511 |
| C19-O20 | 1.393 |
| O20-C21 | 1.425 |
| C21-C22 | 1.515 |
| C22-C23 | 1.523 |
| C22-C24 | 1.523 |
| C19-C5 | 1.565 |
| C18-C7 | 1.505 |

| angle | value (degrees) |
| --- | --- |
| C1-C2-O3 | 121.8 |
| C1-C2-N4 | 115.7 |
| O3-C2-N4 | 122.6 |
| C2-N4-C5 | 123.0 |
| N4-C5-N6 | 109.4 |
| N4-C5-C19 | 113.0 |
| N6-C5-C19 | 104.0 |
| C5-N6-C7 | 109.3 |
| N6-C7-O8 | 112.0 |
| N6-C7-C18 | 104.1 |
| O8-C7-C18 | 110.2 |
| C7-O8-C9 | 109.5 |
| O8-C9-C10 | 110.8 |
| O8-C9-C13 | 116.9 |

CC(=O)N[C@@H]1N[C@@H]2SC[C@@H]2S1:

| bond | length (Å) |
| --- | --- |
| C1-C2 | 1.506 |
| C2=O3 | 1.221 |
| C2-N4 | 1.363 |
| N4-C5 | 1.451 |
| C5-N6 | 1.444 |
| N6-C7 | 1.408 |
| C7-S8 | 1.903 |
| S8-C9 | 1.829 |
| C9-C10 | 1.532 |
| C10-S11 | 1.821 |
| S11-C5 | 1.816 |
| C10-C7 | 1.535 |

| angle | value (degrees) |
| --- | --- |
| C1-C2-O3 | 122.9 |
| C1-C2-N4 | 115.6 |
| O3-C2-N4 | 121.5 |
| C2-N4-C5 | 118.5 |
| N4-C5-N6 | 115.5 |
| N4-C5-S11 | 110.7 |
| N6-C5-S11 | 104.4 |
| C5-N6-C7 | 112.5 |
| N6-C7-S8 | 122.3 |
| N6-C7-C10 | 109.6 |
| S8-C7-C10 | 89.5 |
| C7-S8-C9 | 76.2 |
| S8-C9-C10 | 92.4 |
| C9-C10-S11 | 113.7 |

CC(=O)N[C@@H]1NC[C@@H](C(F)(F)F)[C@H]1C(C)C:

| bond | length (Å) |
| --- | --- |
| C1-C2 | 1.509 |
| C2=O3 | 1.219 |
| C2-N4 | 1.362 |
| N4-C5 | 1.449 |
| C5-N6 | 1.466 |
| N6-C7 | 1.464 |
| C7-C8 | 1.532 |
| C8-C9 | 1.514 |
| C9-F10 | 1.342 |
| C9-F11 | 1.343 |
| C9-F12 | 1.338 |
| C8-C13 | 1.542 |
| C13-C14 | 1.531 |
| C14-C15 | 1.526 |
| C14-C16 | 1.526 |
| C13-C5 | 1.545 |

| angle | value (degrees) |
| --- | --- |
| C1-C2-O3 | 121.7 |
| C1-C2-N4 | 115.5 |
| O3-C2-N4 | 122.8 |
| C2-N4-C5 | 122.3 |
| N4-C5-N6 | 110.0 |
| N4-C5-C13 | 112.6 |
| N6-C5-C13 | 106.0 |
| C5-N6-C7 | 109.0 |
| N6-C7-C8 | 106.2 |
| C7-C8-C9 | 110.6 |
| C7-C8-C13 | 101.1 |
| C9-C8-C13 | 115.5 |
| C8-C9-F10 | 110.8 |
| C8-C9-F11 | 112.7 |

CC(=O)N[C@@H]1NC[C@H](C(F)(F)F)[C@@H]1C(C)C:

| bond | length (Å) |
| --- | --- |
| C1-C2 | 1.508 |
| C2=O3 | 1.222 |
| C2-N4 | 1.358 |
| N4-C5 | 1.460 |
| C5-N6 | 1.445 |
| N6-C7 | 1.458 |
| C7-C8 | 1.548 |
| C8-C9 | 1.511 |
| C9-F10 | 1.337 |
| C9-F11 | 1.340 |
| C9-F12 | 1.349 |
| C8-C13 | 1.561 |
| C13-C14 | 1.532 |
| C14-C15 | 1.528 |
| C14-C16 | 1.528 |
| C13-C5 | 1.531 |

| angle | value (degrees) |
| --- | --- |
| C1-C2-O3 | 122.2 |
| C1-C2-N4 | 116.1 |
| O3-C2-N4 | 121.7 |
| C2-N4-C5 | 120.1 |
| N4-C5-N6 | 114.3 |
| N4-C5-C13 | 111.7 |
| N6-C5-C13 | 101.1 |
| C5-N6-C7 | 106.0 |
| N6-C7-C8 | 103.6 |
| C7-C8-C9 | 109.7 |
| C7-C8-C13 | 104.3 |
| C9-C8-C13 | 117.8 |
| C8-C9-F10 | 113.3 |
| C8-C9-F11 | 110.3 |

CC(=O)N[C@@H]1NC[C@@H](CN)[C@H]1C(=O)O:

| bond | length (Å) |
| --- | --- |
| C1-C2 | 1.508 |
| C2=O3 | 1.222 |
| C2-N4 | 1.356 |
| N4-C5 | 1.455 |
| C5-N6 | 1.457 |
| N6-C7 | 1.466 |
| C7-C8 | 1.532 |
| C8-C9 | 1.532 |
| C9-N10 | 1.457 |
| C8-C11 | 1.551 |
| C11-C12 | 1.503 |
| C12=O13 | 1.203 |
| C12-O14 | 1.346 |
| C11-C5 | 1.547 |

| angle | value (degrees) |
| --- | --- |
| C1-C2-O3 | 122.3 |
| C1-C2-N4 | 116.2 |
| O3-C2-N4 | 121.5 |
| C2-N4-C5 | 121.0 |
| N4-C5-N6 | 107.5 |
| N4-C5-C11 | 110.9 |
| N6-C5-C11 | 107.5 |
| C5-N6-C7 | 106.3 |
| N6-C7-C8 | 105.9 |
| C7-C8-C9 | 112.3 |
| C7-C8-C11 | 100.6 |
| C9-C8-C11 | 114.0 |
| C8-C9-N10 | 115.4 |
| C8-C11-C12 | 113.4 |